Bond dissociation enthalpies, calculated (gas phase, 298.15 K, some bonds left out, ±2 kJ/mol):

CNC(=O)COOC

| bond | radicals formed | bond dissociation enthalpy (kJ/mol) |
| --- | --- | --- |
| O-O | CNC(=O)C[O] + methoxy radical, C[O] | 159 |
| C-O | [CH2]C(=O)NC + CO[O] | 276 |
| C-O | CNC(=O)CO[O] + methyl radical, [CH3] | 290 |
| C-H | [CH2]NC(=O)COOC + hydrogen atom, [H] | 392 |
| C-N | methyl radical, [CH3] + COOCC([NH])=O | 411 |
| C-N | C[NH] + COOC[C]=O | 414 |
| N-H | C[N]C(=O)COOC + hydrogen atom, [H] | 460 |

CNC(=O)COP(=O)(OC)OC

| bond | radicals formed | bond dissociation enthalpy (kJ/mol) |
| --- | --- | --- |
| C-C | CN[C]=O + [CH2]OP(=O)(OC)OC | 374 |
| C-O | [CH2]C(=O)NC + COP([O])(=O)OC | 375 |
| C-O | CNC(=O)COP([O])(=O)OC + methyl radical, [CH3] | 385 |
| C-H | [CH2]NC(=O)COP(=O)(OC)OC + hydrogen atom, [H] | 392 |
| C-H | CNC(=O)[CH]OP(=O)(OC)OC + hydrogen atom, [H] | 397 |
| C-N | methyl radical, [CH3] + COP(=O)(OC)OCC([NH])=O | 409 |
| C-N | C[NH] + COP(=O)(OC)OC[C]=O | 420 |
| C-H | [CH2]OP(=O)(OC)OCC(=O)NC + hydrogen atom, [H] | 423 |
| N-H | C[N]C(=O)COP(=O)(OC)OC + hydrogen atom, [H] | 457 |
| O-P | CNC(=O)C[O] + CO[P](=O)OC | 472 |
| O-P | CNC(=O)CO[P](=O)OC + methoxy radical, C[O] | 477 |

CNC(=O)CO[N+](=O)[O-]

| bond | radicals formed | bond dissociation enthalpy (kJ/mol) |
| --- | --- | --- |
| N-O | CNC(=O)C[O] + O=[N+][O-] | 162 |
| C-O | [CH2]C(=O)NC + [O][N+](=O)[O-] | 326 |
| C-C | CN[C]=O + [CH2]O[N+](=O)[O-] | 362 |
| C-H | [CH2]NC(=O)CO[N+](=O)[O-] + hydrogen atom, [H] | 395 |
| C-N | methyl radical, [CH3] + [NH]C(=O)CO[N+](=O)[O-] | 406 |
| C-N | C[NH] + O=[C]CO[N+](=O)[O-] | 415 |
| N-H | C[N]C(=O)CO[N+](=O)[O-] + hydrogen atom, [H] | 455 |